Calculated electron affinities of radicals (isolated molecules, 298.15 K, machine-learned potential, ±0.02 eV)

| radical | anion | electron affinity (eV) |
| --- | --- | --- |
| COCC([NH])O | COCC([NH-])O | 1.418 |
| COCC(N)[O] | COCC(N)[O-] | 2.308 |
| COCCC(C)[NH] | COCCC(C)[NH-] | 0.899 |
| COCC[C](N)S(C)(=O)=O | COCC[C-](N)S(C)(=O)=O | 1.459 |
| [CH2]S(=O)(=O)C(N)CCOC | [CH2-]S(=O)(=O)C(N)CCOC | 2.406 |
| COCCC([NH])c1cccs1 | COCCC([NH-])c1cccs1 | 1.322 |
| COc1ccc(C(C)[NH])cc1 | COc1ccc(C(C)[NH-])cc1 | 1.089 |